## Conformers of O=C(OC1(C(F)(F)F)CCCCC1)[C@H]1NC[C@H]2OCCC[C@H]2S1, calculated (isolated molecules, atoms numbered as in the SMILES, hydrogens last, ±0.1 kcal/mol)

| conformer | shape | ΔE (kcal/mol) |
| --- | --- | --- |
| 1 | O1-C2-O3-C4 -6°; C2-O3-C4-C5 86°; O3-C4-C5-F6 55°; O1-C2-C14-N15 -24° | 0.00 |
| 2 | O1-C2-O3-C4 -4°; C2-O3-C4-C5 86°; O3-C4-C5-F6 176°; O1-C2-C14-N15 139° | 1.32 |
| 3 | O1-C2-O3-C4 -3°; C2-O3-C4-C5 -179°; O3-C4-C5-F6 61°; O1-C2-C14-N15 2° | 4.98 |
| 4 | O1-C2-O3-C4 5°; C2-O3-C4-C5 177°; O3-C4-C5-F6 -59°; O1-C2-C14-N15 150° | 6.90 |
| 5 | O1-C2-O3-C4 5°; C2-O3-C4-C5 -82°; O3-C4-C5-F6 -173°; O1-C2-C14-N15 32° | 7.23 |